**Tautomeric equilibria (calculated, gas phase, 298.15 K, ±0.4 to 1 kcal/mol)**

tautomer A,tautomer B,ΔH (A to B) (kcal/mol),ΔG (A to B) (kcal/mol)
CS(=O)(=O)c1ncc(C(F)(F)F)[nH]1,CS(=O)(=O)c1nc(C(F)(F)F)c[nH]1,-3.6,-3.4
N=C(C(O)=NCS)C(O)O,NC(C(=O)O)C(=O)NCS,-33.5,-33.4
NC(C(=O)O)=C(O)NCS,NC(C(=O)O)C(=O)NCS,-9.2,-9.4
N=C(C(=O)NCS)C(O)O,NC(C(=O)O)C(=O)NCS,-22.7,-22.3
N=C(C(=O)O)C(O)NCS,NC(C(=O)O)C(=O)NCS,-29.8,-29.0
CSC1CC(C2CC2)CC=C1O,CSC1CC(C2CC2)CCC1=O,-10.2,-10.8
CSC1=C(O)CCC(C2CC2)C1,CSC1CC(C2CC2)CCC1=O,-4.9,-5.0
O=CCC(=O)CC1CC1,O=C(C=CO)CC1CC1,-4.3,-3.2
O=CC=C(O)CC1CC1,O=C(C=CO)CC1CC1,0.1,-0.2
OC=CC(O)=CC1CC1,O=C(C=CO)CC1CC1,-13.7,-13.8
O=CCC(O)=CC1CC1,O=C(C=CO)CC1CC1,-12.3,-11.4
C=C(O)OCOC(=O)C(N)=C(O)OC,COC(=O)C(N)C(=O)OCOC(C)=O,-37.7,-38.4
COC(=O)C(N)=C(O)OCOC(C)=O,COC(=O)C(N)C(=O)OCOC(C)=O,-11.8,-11.7
COC(=O)C(=N)C(O)OCOC(C)=O,COC(=O)C(N)C(=O)OCOC(C)=O,-18.5,-18.8
C=C(O)OCOC(=O)C(=N)C(O)OC,COC(=O)C(N)C(=O)OCOC(C)=O,-46.9,-47.7
C=C1NC=C(OC(=O)c2ncnc(C(F)(F)F)c2[N+](=O)[O-])C=C1O,Cc1ncc(OC(=O)c2ncnc(C(F)(F)F)c2[N+](=O)[O-])cc1O,-23.4,-23.3
CC1=NC=C(OC(=O)c2ncnc(C(F)(F)F)c2[N+](=O)[O-])CC1=O,Cc1ncc(OC(=O)c2ncnc(C(F)(F)F)c2[N+](=O)[O-])cc1O,-18.1,-17.6
C=C1NC=C(OC(=O)c2ncnc(C(F)(F)F)c2[N+](=O)[O-])CC1=O,Cc1ncc(OC(=O)c2ncnc(C(F)(F)F)c2[N+](=O)[O-])cc1O,-21.9,-21.3
CC1N=CC(OC(=O)c2ncnc(C(F)(F)F)c2[N+](=O)[O-])=CC1=O,Cc1ncc(OC(=O)c2ncnc(C(F)(F)F)c2[N+](=O)[O-])cc1O,-19.6,-19.6
CN(C)C(=O)C(O)OCC(F)(F)F,CN(C)C(O)C(=O)OCC(F)(F)F,4.0,4.4
CN(C)C(O)=C(O)OCC(F)(F)F,CN(C)C(O)C(=O)OCC(F)(F)F,-24.7,-24.2